# Calculated electron affinities of radicals (gas phase, 298.15 K, ±0.02 eV)

radical: anion; electron affinity (eV)
[CH2]C(=O)NC=CCS: [CH2-]C(=O)NC=CCS; 2.026
CC(=O)[N]C=CCS: CC(=O)[N-]C=CCS; 2.708
CC(=O)NC=CC[S]: CC(=O)NC=CC[S-]; 2.675
[CH2]C(=O)OC=CCS: [CH2-]C(=O)OC=CCS; 2.292
CC(=O)OC=CC[S]: CC(=O)OC=CC[S-]; 2.254
CC(C)C=CC[S]: CC(C)C=CC[S-]; 2.103
CCC=CC[S]: CCC=CC[S-]; 2.085
COCC=CC[S]: COCC=CC[S-]; 2.290
[CH2]S(=O)C=CCS: [CH2-]S(=O)C=CCS; 2.127
CS(=O)C=CC[S]: CS(=O)C=CC[S-]; 2.597
C[Si](C)(C)C=CC[S]: C[Si](C)(C)C=CC[S-]; 2.227
FC(F)(F)C=CC[S]: FC(F)(F)C=CC[S-]; 2.540
[NH]C(=O)C=CCS: [NH-]C(=O)C=CCS; 3.174
NC(=O)C=CC[S]: NC(=O)C=CC[S-]; 2.747
[O]C(=O)C=CCS: O=C([O-])C=CCS; 3.714
O=C(O)C=CC[S]: O=C(O)C=CC[S-]; 2.532
[O]C(=O)CC=CCS: O=C([O-])CC=CCS; 3.799
O=C(O)[CH]C=CCS: O=C(O)[CH-]C=CCS; 2.086
O=C(O)CC=CC[S]: O=C(O)CC=CC[S-]; 2.240
O=CC=CC[S]: O=CC=CC[S-]; 2.632